Distorted molecules: computed positions (pm), displacements from the relaxed shape (pm), forces (nN, ±0.014) and work on the way back, half of force times distance (zJ); atoms in the order of the SMILES, hydrogens last

C=CN(C)C[N+](=O)[O-]

16
positions, displacements, forces, work
C -31.3 36.2 -215.1 -1.6 1.8 -7.2 2.428 -3.534 11.995 48
C -72.4 -48.4 -102.9 -0.3 -3.6 6.0 -2.657 3.801 -11.522 41
N -9.7 -71.7 10.8 -1.8 -3.4 -1.5 2.432 0.876 2.739 6
C -93.8 -107.0 124.1 -3.9 1.8 -1.1 6.320 5.444 4.793 10
C 112.2 -3.1 31.1 0.8 -2.7 -6.6 -4.010 1.127 8.124 30
N 95.6 151.9 62.4 2.0 1.6 -3.1 -1.709 0.305 0.817 3
O -17.5 182.6 109.1 -2.2 -6.0 5.1 4.215 0.364 -1.526 10
O 197.3 222.4 46.8 4.8 2.7 -2.8 -3.395 -1.483 0.597 11
H 56.0 100.4 -204.0 -2.8 4.5 -2.5 -0.297 -0.322 -0.272 0
H -79.7 34.6 -301.4 6.7 -3.7 -1.9 -3.548 -0.221 -5.403 6
H -170.0 -102.6 -121.4 -6.3 -1.4 -1.6 2.117 0.795 0.887 8
H -157.7 -177.1 96.2 1.6 8.8 3.9 -4.625 -4.771 -1.884 28
H -21.4 -148.6 199.1 4.5 2.9 -3.1 -1.500 0.246 -0.624 2
H -143.5 -18.1 173.8 2.6 7.5 6.1 0.671 -1.549 -1.352 9
H 161.6 -31.0 127.6 1.4 6.4 0.1 -0.669 -0.372 -1.559 2
H 176.7 1.9 -43.4 -3.0 5.1 3.2 4.227 -0.709 -5.811 17

Sum of the work: 231 zJ. Energy above the relaxed shape: 229 zJ

CP(C)/C=C/c1cccc(C=O)c1

26
positions, displacements, forces, work
C -240.4 -297.4 -110.8 0.7 -0.4 -2.5 -1.731 -0.659 2.750 4
P -281.5 -157.1 4.1 -3.9 -0.4 -0.8 1.533 0.087 0.200 3
C -261.0 -245.3 165.6 2.7 1.6 1.1 -2.043 -3.909 -4.556 8
C -115.8 -77.2 4.6 -0.9 -0.6 0.9 -0.320 0.196 -0.503 0
C -100.3 53.9 -21.9 0.8 -0.2 0.4 -0.021 -1.539 0.540 0
C 24.0 126.9 -25.5 -1.1 -2.4 1.2 2.819 3.085 -1.175 6
C 26.5 260.7 -80.7 2.0 1.0 -3.2 -3.385 -2.674 0.908 6
C 141.3 334.4 -90.6 0.2 -0.5 -5.0 1.510 0.080 0.701 2
C 261.2 280.5 -44.6 0.1 0.2 -2.5 -0.272 -2.631 1.031 2
C 264.3 148.5 12.4 1.2 -2.5 2.4 0.145 3.722 -2.259 7
C 393.8 96.5 57.0 2.8 2.3 -0.7 -2.979 -3.027 1.661 8
O 401.3 -14.3 107.5 -1.8 2.1 2.3 0.835 0.452 -0.392 1
C 147.6 75.7 18.2 1.5 -0.5 0.3 -1.962 -1.531 0.607 1
H -231.8 -260.8 -208.8 0.0 -0.7 1.5 0.070 0.710 -2.161 2
H -325.0 -368.9 -103.9 -1.1 -1.1 1.3 0.896 0.475 -0.316 1
H -148.8 -346.1 -81.3 0.4 2.8 -0.6 0.449 -0.362 0.143 0
H -346.3 -317.2 172.2 0.3 -0.1 -0.7 1.103 0.598 0.067 0
H -269.2 -181.9 243.5 1.0 -5.4 -3.7 -0.309 3.585 4.069 17
H -168.6 -299.5 169.6 1.3 2.7 -2.2 0.819 -0.512 0.053 0
H -27.4 -139.3 20.9 -0.3 -1.4 -2.9 -0.304 0.007 0.118 0
H -188.2 110.0 -42.6 2.3 -1.9 1.4 -1.044 0.819 -0.267 2
H -73.6 299.2 -109.4 -4.5 -3.1 2.0 1.548 -0.004 0.034 3
H 141.3 435.5 -126.0 3.4 0.3 -0.5 -0.274 0.465 -0.471 0
H 354.0 334.4 -48.5 1.0 -3.0 -0.9 0.269 0.513 -0.146 1
H 477.3 160.7 52.7 -1.2 -0.3 5.4 2.105 1.553 -0.457 3
H 146.6 -24.3 62.2 -5.3 -1.1 1.8 0.552 0.506 -0.178 2

Sum of the work: 80 zJ. Energy above the relaxed shape: 78 zJ

CC(=O)[C@@H](O)c1ccc(C)cc1

24
positions, displacements, forces, work
C 16.9 284.5 83.6 -1.9 -0.7 6.9 1.768 -1.380 -3.997 15
C 31.0 190.4 196.1 9.8 -2.3 1.5 -6.632 3.745 4.698 33
O -28.9 217.8 302.0 7.4 0.7 3.4 1.742 -0.900 -1.518 -4
C 99.4 64.1 184.9 0.8 2.8 3.0 -2.435 -5.912 0.372 9
O 83.3 -18.9 307.2 -2.8 -7.2 6.5 2.060 1.290 -4.779 23
C 49.5 -15.6 63.2 0.7 0.8 0.9 -4.381 -1.728 3.291 1
C -79.5 -85.2 70.6 -6.4 -1.3 1.6 7.078 1.130 -6.458 29
C -118.5 -155.1 -49.5 3.7 -4.5 -7.4 -6.657 1.713 13.740 67
C -55.4 -150.4 -159.6 -3.8 1.6 3.1 7.818 0.926 -9.377 29
C -111.8 -223.4 -274.7 -5.0 0.3 7.9 2.650 5.020 -7.224 34
C 73.7 -85.6 -169.2 3.4 -0.4 -1.0 -4.166 -0.316 7.551 11
C 124.3 -25.6 -49.4 4.1 -7.4 7.3 0.506 1.091 -5.297 22
H -11.9 386.1 103.8 0.7 2.0 -4.6 0.026 0.129 1.150 3
H -55.1 245.5 5.9 -3.6 -0.9 2.7 1.254 0.190 1.360 1
H 117.7 281.8 36.0 1.3 -7.8 7.5 -1.064 0.702 -0.412 5
H 196.0 93.8 164.6 -7.5 5.6 0.1 4.438 -0.046 -0.136 17
H 36.8 43.5 359.0 0.6 -2.0 -1.8 -1.606 1.576 2.507 4
H -125.6 -86.7 161.2 2.5 -1.9 -1.0 -2.635 -0.325 3.430 5
H -216.4 -203.0 -35.4 0.4 0.0 -0.1 0.715 -0.204 -0.986 0
H -193.4 -174.3 -330.9 3.3 -0.1 -11.6 -0.308 0.001 1.659 10
H -40.6 -226.5 -365.8 -6.3 -0.4 -2.1 -0.662 -0.224 2.626 1
H -136.3 -319.0 -256.5 -2.5 7.3 1.4 -1.640 -5.332 1.460 16
H 131.2 -85.6 -252.3 3.7 0.7 7.7 2.311 -0.145 -4.170 12
H 213.9 37.2 -61.6 -2.0 5.1 1.2 -0.178 -1.001 0.511 2

Sum of the work: 344 zJ. Energy above the relaxed shape: 334 zJ

N#C[C@@H](C=O)/C=C/O

13
positions, displacements, forces, work
N 216.1 61.8 173.0 0.9 -1.6 -1.1 0.570 -0.306 0.668 0
C 134.9 74.5 92.5 0.0 -3.3 0.3 -0.561 1.068 -0.690 2
C 37.5 95.0 -15.6 1.6 3.0 -1.1 0.152 -3.153 0.978 5
C 106.4 63.5 -147.9 3.6 -4.1 2.0 -2.876 4.943 -3.274 19
O 78.8 132.5 -246.7 1.1 -1.3 0.2 0.870 -2.013 2.450 -2
C -76.3 -6.5 0.9 0.7 0.7 2.2 -0.595 2.443 -2.663 2
C -79.6 -103.4 88.5 -0.4 2.3 -0.1 0.456 -1.725 1.827 2
O -176.1 -197.1 100.2 0.8 1.2 -1.9 2.686 -0.677 3.034 2
H -2.9 194.5 -16.1 -0.6 0.4 -1.3 0.175 0.779 -0.160 0
H 174.0 -17.1 -158.2 2.7 1.6 -4.9 1.311 -1.906 0.510 1
H -159.4 5.4 -70.0 -2.2 0.8 3.1 0.702 -0.030 0.356 0
H -2.5 -117.6 163.1 -1.7 2.1 1.4 -0.018 -0.039 -0.092 0
H -241.0 -185.9 36.3 3.4 -2.1 1.1 -2.873 0.619 -2.944 7

Sum of the work: 38 zJ. Energy above the relaxed shape: 38 zJ

CC=C=Cc1ccc(Cl)cc1

20
positions, displacements, forces, work
C -250.8 143.5 245.4 1.6 -5.1 1.4 0.132 3.271 -3.085 10
C -157.1 36.4 248.0 -0.5 3.6 3.7 4.954 -4.717 -2.601 15
C -45.6 28.0 173.5 -3.3 -3.5 -7.5 -0.119 1.873 3.802 17
C 77.1 29.6 125.2 5.3 -0.5 9.4 -5.249 -1.863 -5.136 38
C 81.7 -14.6 -22.6 -7.2 2.5 -0.2 11.416 4.128 9.486 37
C -5.4 -61.7 -100.3 13.4 1.4 -1.7 -17.057 -2.655 0.178 116
C 5.7 -106.8 -225.8 5.9 1.1 2.6 -13.576 -2.782 -3.813 47
C 119.1 -103.7 -281.9 -8.5 3.2 1.3 10.203 -0.786 -4.164 47
Cl 153.3 -171.2 -437.0 2.0 -7.6 8.0 -0.323 0.078 -0.643 3
C 228.1 -61.7 -206.8 -8.1 -0.2 3.1 2.464 0.536 2.423 6
C 211.4 -18.6 -71.9 -4.6 -1.9 8.0 3.255 0.458 -5.031 28
H -213.3 229.0 182.8 1.4 -1.1 0.1 -0.851 -1.414 0.832 0
H -270.2 179.6 339.5 -2.2 -6.0 -5.8 -0.365 1.582 3.899 16
H -345.5 110.3 212.7 3.9 -7.5 7.7 -1.731 -0.453 -1.325 7
H -178.7 -61.9 291.1 5.7 -6.9 -10.6 -0.657 0.708 0.541 7
H 168.6 59.6 167.0 7.5 -5.9 0.6 1.164 0.566 1.309 -3
H -118.1 -65.8 -60.4 -0.1 -1.9 -5.0 3.877 0.210 -1.013 -2
H -95.9 -143.0 -294.3 -12.4 0.6 -7.0 4.889 1.610 3.755 43
H 329.0 -73.0 -248.5 -5.8 -11.7 5.5 -0.836 0.493 0.273 0
H 303.6 23.8 -26.7 3.1 5.0 -4.5 -1.586 -0.849 0.316 5

Sum of the work: 437 zJ. Energy above the relaxed shape: 436 zJ

CC(=O)CC(=N)O

14
positions, displacements, forces, work
C -103.1 -181.0 -82.5 -6.0 -1.6 -0.1 9.539 4.773 -3.446 32
C -78.2 -58.7 5.2 1.1 -3.4 5.5 -1.497 4.528 -1.753 13
O -140.0 -19.2 103.2 7.3 14.1 4.9 -1.065 -4.380 -1.104 37
C 20.1 39.5 -51.1 -4.6 -4.2 -3.1 -3.402 5.865 0.816 6
C 97.2 115.9 51.9 0.8 -4.6 -8.5 -2.098 3.034 3.937 25
N 218.2 156.6 44.1 -1.1 9.5 -2.3 -6.609 -7.458 -9.978 20
O 0.7 164.0 173.4 -21.3 2.5 8.3 28.003 16.984 -4.053 294
H -172.3 -220.9 -33.3 11.2 14.4 14.7 -10.171 -6.352 4.982 66
H -12.9 -238.9 -54.1 -5.6 1.6 19.3 -0.344 -0.201 -1.301 12
H -115.7 -173.2 -195.2 -8.0 -19.9 -7.6 0.402 0.527 2.849 18
H 86.2 -13.3 -107.7 -12.8 -9.2 3.5 3.016 -1.264 -3.623 20
H -45.5 131.2 -111.3 -16.1 15.6 -1.0 2.893 -4.673 2.084 61
H 236.9 194.1 122.8 -14.7 -8.0 -3.0 3.403 6.322 11.158 67
H -60.6 115.4 172.6 0.6 4.6 7.8 -22.070 -17.704 -0.569 50

Sum of the work: 720 zJ. Energy above the relaxed shape: 713 zJ